Computed electron affinities of radicals (gas phase, 298.15 K, ±1.9 kJ/mol)

radical	anion	electron affinity (kJ/mol)
[CH2]S(=O)(=O)C(C)=[N+]=[N-]	[CH2-]S(=O)(=O)C(C)=[N+]=[N-]	236